Geometry (calculated, gas phase, Å, at the energy minimum)

42
C13H22N4O2S
C 2.04 -3.78 -1.56
H 0.91 2.53 0.84
C 1.01 0.53 -1.07
N 0.18 -4.00 -2.67
H -2.82 1.50 0.45
H -1.31 2.91 1.56
H -1.46 0.15 2.78
O -1.73 -2.27 -3.58
O 0.13 -0.73 -4.20
C -1.28 1.72 -1.04
C 1.18 -4.71 -2.06
H -0.64 -4.33 -3.15
H -1.71 0.15 0.41
H -2.14 1.87 -1.69
H 0.65 3.42 3.02
H -0.80 2.70 -0.93
H 1.78 2.11 3.34
H 0.91 -0.18 2.22
S -0.59 -1.48 -3.22
H 1.19 -5.79 -2.05
C 0.77 2.34 3.00
N -1.04 -0.45 -2.07
H 1.51 1.49 -0.89
H 1.30 -1.09 0.09
C -0.32 1.67 3.86
N 0.80 -0.22 0.16
H 2.95 -3.94 -1.00
C -1.43 1.24 2.88
C 0.48 -2.69 -2.51
C -1.77 1.24 0.34
H 0.08 0.81 4.40
H -2.42 1.55 3.19
N 1.60 -2.51 -1.84
H -1.45 -0.91 -1.27
C 0.50 1.83 1.57
H -0.10 1.25 -2.75
C -0.31 0.80 -1.78
H 1.65 -0.04 -1.75
C -1.03 1.85 1.53
H -0.70 2.36 4.62
C 1.17 0.47 1.39
H 2.26 0.65 1.45

Structure: O=S(=O)(N[C@H]1CC[C@H]2CCC[C@H]2CNC1)c1ncc[nH]1

42
C13H22N4O2S
H -1.18 0.18 -2.63
H -1.22 0.79 1.20
C 0.92 0.72 -0.10
C 0.36 4.76 -0.08
C 0.03 3.47 1.58
C -0.94 -1.62 -1.51
H -1.41 -4.05 -0.41
H -1.21 -1.65 1.15
C -0.05 -2.39 -0.52
H -0.20 -3.02 1.51
H 1.47 4.31 2.84
N 1.01 4.33 1.95
C -1.08 -2.53 -2.75
N -0.49 0.83 1.90
H -1.05 -4.74 -2.74
H 1.00 -2.26 -0.81
S -0.53 2.23 2.70
H 1.64 0.06 -0.59
C -0.22 -2.07 0.97
H 1.84 -1.54 1.30
H -2.13 -2.63 -3.03
C 1.23 5.17 0.89
H -1.92 -1.50 -1.04
C 0.78 0.31 1.37
C -0.46 -0.23 -1.92
C -0.42 -3.85 -0.84
C 0.85 -1.19 1.62
H -0.61 1.63 -1.06
H 1.34 1.73 -0.14
H 0.50 -0.33 -2.45
H 1.58 0.77 1.95
H 0.27 -4.56 -0.40
H 0.23 5.16 -1.07
H -0.56 -2.11 -3.61
H 1.96 5.95 0.92
H 0.53 -3.99 -2.75
O -1.90 2.49 3.00
N -0.35 0.69 -0.80
C -0.48 -3.90 -2.36
H 0.80 -1.34 2.70
O 0.47 2.22 3.72
N -0.39 3.69 0.36

Structure: O=S(=O)(N[C@H]1CC[C@H]2CCC[C@@H]2CNC1)c1ncc[nH]1

42
C13H22N4O2S
H 1.86 1.26 2.58
H -3.97 2.58 -2.96
C -1.28 -0.55 0.51
C -3.30 3.82 -1.34
H -0.03 1.13 0.93
N 0.56 -2.74 -0.03
O -0.54 0.74 -3.47
O -3.00 0.46 -3.77
H 2.48 -2.30 -0.86
H -1.57 -1.50 0.97
H 1.72 -0.12 -0.23
H -1.81 4.25 0.23
H -1.08 -2.89 -1.26
C 1.97 -0.79 0.59
H -4.07 4.56 -1.32
C 1.00 -0.55 1.77
H -2.17 0.08 0.43
N -1.47 2.53 -1.00
C -0.77 -0.81 -0.92
H -0.02 -0.07 -1.18
H 4.14 -1.14 0.77
H 3.25 -1.42 3.04
H 0.58 -3.75 -0.08
H 2.43 -2.86 0.82
C -2.19 2.05 -1.99
H 0.73 -1.53 2.18
C 3.23 -0.40 2.64
C 1.84 0.19 2.82
C 1.92 -2.23 0.09
H -0.81 0.44 2.34
H -2.77 -0.93 -1.65
H 3.67 0.56 0.77
H 1.44 0.08 3.83
S -1.85 0.61 -2.94
H 4.02 0.17 3.13
H 0.33 -2.23 -2.09
C -0.29 0.18 1.41
N -1.84 -0.64 -1.92
C -0.22 -2.23 -1.14
C -2.16 3.64 -0.58
N -3.30 2.78 -2.23
C 3.38 -0.43 1.12

Structure: O=S(=O)(N[C@H]1CC[C@@H]2CCC[C@H]2CNC1)c1ncc[nH]1

42
C13H22N4O2S
H -2.91 -2.68 5.30
H 0.37 4.33 -0.88
C 0.09 2.18 -1.09
C 0.35 1.70 0.34
C 0.14 -1.28 -0.09
C 1.36 0.01 -1.99
O -0.34 -4.67 1.65
H 2.16 0.29 -1.30
N -1.62 -3.25 3.69
C 0.83 3.48 -1.39
H 1.86 3.41 -1.04
C -1.66 -1.15 4.26
C -2.20 -2.37 4.56
H 1.49 4.32 -3.31
C -0.77 -2.53 2.91
C -1.04 -0.30 0.11
H 1.42 -2.09 -1.58
C 0.80 3.57 -2.91
H -1.44 -0.01 -0.86
H 1.86 -0.24 -2.93
H 2.25 2.02 -3.20
H -0.21 3.82 -3.25
H 1.33 1.20 0.38
S 0.17 -3.33 1.65
H -1.14 -2.99 -0.09
H 0.91 1.89 -4.33
O 1.54 -3.03 1.88
H -1.76 -4.24 3.61
N -0.24 -2.66 0.25
C 0.69 -1.28 -1.52
H -0.53 0.61 1.82
H 0.94 -1.02 0.60
N -0.74 0.90 0.87
H -0.12 -1.53 -2.20
H -1.87 -0.20 4.72
H -0.46 0.85 -2.73
C 0.47 1.22 -2.28
H -1.84 -0.82 0.65
H 0.43 2.58 0.98
H -0.98 2.38 -1.16
C 1.17 2.15 -3.30
N -0.76 -1.26 3.22

Structure: O=S(=O)(N[C@H]1CC[C@@H]2CCC[C@@H]2CNC1)c1ncc[nH]1

37
C12H18N4O2S
C 0.15 -5.38 -1.28
H 2.14 3.36 -0.61
H 1.02 3.34 2.23
S 0.96 -2.20 0.78
N -1.18 -3.22 -0.42
H -2.86 1.69 0.48
H 2.50 0.92 -0.30
C 1.76 1.44 0.30
N 0.83 -4.49 -0.59
H -0.68 1.60 1.54
H -0.81 -1.07 1.40
H -1.13 4.02 1.21
C -1.74 0.14 -0.62
C -0.69 2.02 0.52
C -0.38 3.50 0.61
O 2.13 -1.87 0.05
H 0.69 -6.26 -1.62
H 0.21 -0.68 -1.25
H -1.78 -5.91 -2.13
C -1.20 -5.20 -1.56
C 0.10 -3.44 -0.20
C -1.99 1.60 -0.17
N -1.86 -4.13 -1.13
H -2.15 2.24 -1.03
C -0.23 -0.13 -0.41
C 2.08 2.93 0.40
C 1.02 3.70 1.19
H 1.78 0.99 1.29
H -0.42 3.93 -0.40
N -0.00 -0.92 0.81
H -2.00 -0.00 -1.67
H 0.36 1.70 -1.29
O 1.01 -2.74 2.10
H 1.27 4.76 1.22
H 3.06 3.07 0.86
H -2.33 -0.59 -0.06
C 0.37 1.27 -0.28

Structure: O=S(=O)(N[C@H]1CC[C@@H]2CCCC[C@H]21)c1nccnn1